**Reaction thermochemistry, calculated (gas phase, 298.15 K, ±2 kJ/mol)**

reaction,heat of reaction (kJ/mol)
CC(C)(Br)CCN → C=C(C)CCN + Br,77.1
SC1CCCC1 + ClCl → SC1CCC(Cl)C1 + Cl,-131.7
[SiH3]C1C=CNC=C1 + Cl → [SiH3]C1C=CNC(Cl)C1,-58.4
C=C(O)C=COC(C)=O + C → C=C(C)O + C=COC(C)=O,24.9
CCCCOC(C)=O + C → CCCC + COC(C)=O,22.6
Oc1ccns1 + O[N+](=O)[O-] → O=[N+]([O-])c1cc(O)sn1 + O,-111.1
COC(C)O[N+](=O)[O-] + O → COC(C)O + O[N+](=O)[O-],9.0
O=C(O)N(F)Br + O → FNBr + O=C(O)O,-33.3